**Bond dissociation enthalpy by substituent (computed, gas phase, 298.15 K, ±0.02 eV)**

substituent: molecule, product, bond dissociation enthalpy (eV)
- dimethylamino: CN(C)c1cc(Br)ccn1, CN(C)c1[c]c(Br)ccn1 + [H], 4.873
- cyclopropyl: Brc1ccnc(C2CC2)c1, Brc1[c]c(C2CC2)ncc1 + [H], 4.881
- phenyl: Brc1ccnc(-c2ccccc2)c1, Brc1[c]c(-c2ccccc2)ncc1 + [H], 4.894
- tert-butyl: CC(C)(C)c1cc(Br)ccn1, CC(C)(C)c1[c]c(Br)ccn1 + [H], 4.900
- vinyl: C=Cc1cc(Br)ccn1, C=Cc1[c]c(Br)ccn1 + [H], 4.944
- ethyl: CCc1cc(Br)ccn1, CCc1[c]c(Br)ccn1 + [H], 4.944
- isopropyl: CC(C)c1cc(Br)ccn1, CC(C)c1[c]c(Br)ccn1 + [H], 4.947
- benzyl: Brc1ccnc(Cc2ccccc2)c1, Brc1[c]c(Cc2ccccc2)ncc1 + [H], 4.950
- amino: Nc1cc(Br)ccn1, Nc1[c]c(Br)ccn1 + [H], 4.951
- aminomethyl: NCc1cc(Br)ccn1, NCc1[c]c(Br)ccn1 + [H], 4.960
- H: Brc1ccncc1, Brc1[c]cncc1 + [H], 4.968
- hydroxymethyl: OCc1cc(Br)ccn1, OCc1[c]c(Br)ccn1 + [H], 4.969
- methylthio: CSc1cc(Br)ccn1, CSc1[c]c(Br)ccn1 + [H], 4.979
- mercapto: Sc1cc(Br)ccn1, Sc1[c]c(Br)ccn1 + [H], 4.979
- acetamido: CC(=O)Nc1cc(Br)ccn1, CC(=O)Nc1[c]c(Br)ccn1 + [H], 4.992
- ethynyl: C#Cc1cc(Br)ccn1, C#Cc1[c]c(Br)ccn1 + [H], 4.995
- bromo: Brc1ccnc(Br)c1, Brc1[c]c(Br)ncc1 + [H], 5.011
- acetoxy: CC(=O)Oc1cc(Br)ccn1, CC(=O)Oc1[c]c(Br)ccn1 + [H], 5.018
- chloro: Clc1cc(Br)ccn1, Clc1[c]c(Br)ccn1 + [H], 5.020
- trifluoromethyl: FC(F)(F)c1cc(Br)ccn1, FC(F)(F)c1[c]c(Br)ccn1 + [H], 5.021
- methoxy: COc1cc(Br)ccn1, COc1[c]c(Br)ccn1 + [H], 5.026
- cyano: N#Cc1cc(Br)ccn1, N#Cc1[c]c(Br)ccn1 + [H], 5.026
- hydroxy: Oc1cc(Br)ccn1, Oc1[c]c(Br)ccn1 + [H], 5.035
- methoxycarbonyl: COC(=O)c1cc(Br)ccn1, COC(=O)c1[c]c(Br)ccn1 + [H], 5.036
- fluoro: Fc1cc(Br)ccn1, Fc1[c]c(Br)ccn1 + [H], 5.044
- acetyl: CC(=O)c1cc(Br)ccn1, CC(=O)c1[c]c(Br)ccn1 + [H], 5.047
- formyl: O=Cc1cc(Br)ccn1, O=Cc1[c]c(Br)ccn1 + [H], 5.052
- nitro: O=[N+]([O-])c1cc(Br)ccn1, O=[N+]([O-])c1[c]c(Br)ccn1 + [H], 5.052
- carbamoyl: NC(=O)c1cc(Br)ccn1, NC(=O)c1[c]c(Br)ccn1 + [H], 5.072
- methylsulfonyl: CS(=O)(=O)c1cc(Br)ccn1, CS(=O)(=O)c1[c]c(Br)ccn1 + [H], 5.081
- carboxy: O=C(O)c1cc(Br)ccn1, O=C(O)c1[c]c(Br)ccn1 + [H], 5.081